## Proton affinities, calculated (gas phase, 298.15 K, ±0.6 kcal/mol)

### CN(CC(C)(C)C)C(=O)CC(N)=O

ion formed	atom	proton affinity (kcal/mol)
CN(CC(C)(C)C)C(=[OH+])CC(N)=O	O	228.2

### CC(=O)Nc1ccc2c(CO)c[nH]c2c1

ion formed	atom	proton affinity (kcal/mol)
CC(=[OH+])Nc1ccc2c(CO)c[nH]c2c1	O	219.7